**Isomers (calculated, gas phase, 298.15 K)**

C8H6BrFO2 (±0.5 kcal/mol):

isomer	ΔH relative to the lowest isomer listed (kcal/mol)
O=C(OCF)c1cccc(Br)c1	0.0
O=C(OCBr)c1cccc(F)c1	2.3

C10H16Si (±0.2 kcal/mol):

isomer	ΔH relative to the lowest isomer listed (kcal/mol)
C#C/C=C(/C1CC1)[Si](C)(C)C	0.0
C#C/C=C(\C1CC1)[Si](C)(C)C	0.5

C11H14S (±0.2 kcal/mol):

isomer	ΔH relative to the lowest isomer listed (kcal/mol)
CS[C@H]1CC[C@@H]1c1ccccc1	0.0
CS[C@H]1CC[C@H]1c1ccccc1	1.1

C12H14O2S (±0.2 kcal/mol):

isomer	ΔH relative to the lowest isomer listed (kcal/mol)
CS[C@H]1C[C@H](Cc2ccccc2)OC1=O	0.0
CS[C@H]1C[C@@H](Cc2ccccc2)OC1=O	0.6